# Geometry (computed, gas phase, Å, at the energy minimum)

## O=C1[C@H](S)CC[C@H]1c1ccncc1, C10H11NOS

24
O=C1[C@H](S)CC[C@H]1c1ccncc1
C 1.9619 0.6693 -0.6839
H -0.8312 2.1662 -0.9436
C -2.1875 1.4339 0.6225
C -0.4846 0.0721 -0.3943
H -3.0201 -1.7316 2.3214
C 1.3052 -1.5946 -0.9897
C -2.0223 0.2307 1.5461
H 4.0624 1.0052 -0.9760
H -1.4599 0.5315 2.4353
C 3.2644 0.2738 -0.9716
C 2.6348 -1.8868 -1.2593
H -2.9670 1.2251 -0.1125
H 2.9293 -2.9018 -1.4914
O -0.9296 -1.8737 1.0258
H -1.0941 -0.2282 -1.2566
H 1.7607 1.7093 -0.4722
C -0.8210 1.5261 -0.0643
H -0.0898 1.9293 0.6389
H -2.4577 2.3412 1.1566
N 3.6165 -0.9796 -1.2560
S -3.5737 -0.5432 2.0442
C 0.9465 -0.2813 -0.6869
C -1.1080 -0.7124 0.7692
H 0.5649 -2.3804 -1.0018

Rotational constants (GHz): 1.902, 0.372, 0.324

## O=C1[C@@H](S)CC[C@H]1c1ccncc1, C10H11NOS

24
O=C1[C@@H](S)CC[C@H]1c1ccncc1
H 1.2226 3.2218 -0.8895
H 0.5544 3.2171 0.7400
H -3.3654 -2.9291 0.8279
C -0.8537 -2.7319 -1.2088
C 0.8807 2.5771 -0.0819
H -0.4224 -3.3298 -2.0010
O 1.6721 -0.3794 1.7450
C -0.2715 -1.5239 -0.8529
N -1.9468 -3.2347 -0.6254
C -0.8437 -0.7720 0.1715
H 0.6194 -1.1796 -1.3631
C -0.2575 1.6388 -0.5030
H -0.8029 0.9214 1.4530
C 1.9694 1.6393 0.4331
H -0.0375 1.1928 -1.4727
C -0.2617 0.5490 0.5763
H 2.6541 2.0808 1.1514
H -1.2153 2.1488 -0.5770
H 3.5148 0.0045 -0.3075
S 2.9066 0.9853 -0.9867
C -2.4835 -2.5125 0.3583
C -1.9747 -1.2916 0.7886
C 1.2011 0.4657 1.0288
H -2.4587 -0.7579 1.5954

Rotational constants (GHz): 1.457, 0.440, 0.412

## O=C1[C@H]([SiH3])CC[C@H]1Br, C5H9BrOSi

17
O=C1[C@H]([SiH3])CC[C@H]1Br
H -2.2141 -0.0029 -1.3779
H -0.3109 -0.2519 2.5008
Si 0.8464 0.5102 1.9868
Br 0.0015 -1.0265 -3.0321
C 0.8037 0.4755 0.1010
H -0.7681 -2.2819 -1.0338
C -0.5029 1.0560 -0.4724
H -1.8230 -0.4919 0.2744
O 1.7275 -1.7609 -0.1716
H -0.3137 1.5409 -1.4293
C 0.8513 -0.9604 -0.3812
H 1.7009 0.9911 -0.2447
C -1.3978 -0.1746 -0.6818
C -0.4406 -1.2546 -1.1407
H -0.9741 1.7888 0.1818
H 2.0955 -0.0720 2.5003
H 0.7185 1.9151 2.4204

Rotational constants (GHz): 2.662, 0.652, 0.579

## O=C1[C@@H](Br)CC[C@H]1[SiH3], C5H9BrOSi

17
O=C1[C@@H](Br)CC[C@H]1[SiH3]
H 1.1904 -0.3081 -1.3644
H 1.4650 -0.5377 2.2400
C -1.3803 0.9733 -0.6747
H -1.4313 0.9507 -1.7669
H 0.5774 1.9500 -0.8204
H 2.6802 -1.8854 0.6374
C 0.0744 1.1883 -0.2294
Si 2.0700 -0.5712 0.8957
C -1.7165 -0.4156 -0.1723
H 0.0868 1.5155 0.8116
H -2.5595 -0.9168 -0.6324
O -0.3278 -2.3877 -0.4509
C -0.4105 -1.1919 -0.3317
Br -2.0873 -0.3879 1.7477
H -2.0653 1.7365 -0.3150
C 0.7342 -0.1947 -0.3757
H 3.1002 0.4827 0.8014

Rotational constants (GHz): 1.696, 0.791, 0.759

## O=C1[C@H]([SiH3])CC[C@H]1C1CCC1, C9H16OSi

27
O=C1[C@H]([SiH3])CC[C@H]1C1CCC1
H -2.8271 -0.3422 1.4427
H 1.7906 1.5869 0.0132
H 2.3578 0.4829 -2.3708
C 0.7787 -0.9879 -1.9578
C -1.9915 1.4038 2.6438
H 0.2919 -3.6051 -2.7463
C -1.0139 0.8573 0.8083
H -1.6365 1.3204 0.0381
H 1.8526 -3.2787 -0.9322
H 2.6376 -0.4934 -0.9373
C -0.2785 -0.9043 -0.8662
H 0.5608 1.7164 -1.2452
H 0.7058 -0.4054 0.9301
C -0.7105 1.8824 1.9252
Si 1.3696 -2.7493 -2.2244
H 0.2931 -0.6572 -2.8815
H -2.8524 2.0034 2.3519
H -0.6289 2.9326 1.6521
C 1.8648 0.0112 -1.5235
H 0.1822 1.5878 2.4798
H -1.3327 -0.6616 2.3383
C 1.1239 1.0117 -0.6268
C 0.1445 0.1418 0.1591
C -1.9094 0.1027 1.8156
H 2.4967 -2.7357 -3.1794
O -1.3029 -1.5444 -0.8347
H -1.9660 1.3237 3.7278

Rotational constants (GHz): 2.155, 0.518, 0.444

## O=C1[C@H](CCl)CC[C@H]1[SiH3], C6H11ClOSi

20
O=C1[C@H](CCl)CC[C@H]1[SiH3]
O -0.0519 2.0070 0.9225
C -0.7474 0.5184 -0.8721
H -1.0895 -1.6180 -0.6276
H 2.7513 0.7010 0.8598
H 1.7884 -0.6815 -0.9943
H 1.2497 -2.1415 -0.1645
Cl 2.9921 -1.1760 2.2449
H -3.1070 0.1450 0.4493
H 1.8604 0.8822 2.3790
H 0.2021 -0.8029 1.5985
H -0.3089 -1.2157 -2.1484
H -0.3532 1.1518 -1.6730
Si -2.5939 0.8464 -0.7448
C -0.0112 0.9226 0.3919
H -2.8734 2.2876 -0.6442
C 0.8254 -0.2609 0.8779
C -0.3574 -0.9535 -1.0941
C 0.9914 -1.1079 -0.3791
H -3.2526 0.2908 -1.9437
C 2.0857 0.2051 1.5620

Rotational constants (GHz): 2.727, 0.561, 0.495